Distorted molecules, calculated positions (Å), relaxed positions (Å), forces (meV/Å, ±9) and work on the way back, half of force times distance (meV). Atoms in the order of the SMILES, hydrogens last

CC#CCC(O)(O)Cl

{"atoms": ["C", "C", "C", "C", "C", "O", "O", "Cl", "H", "H", "H", "H", "H", "H", "H"],
 "positions": [[-1.573, -1.571, 2.099], [-1.031, -0.992, 0.873], [-0.579, -0.544, -0.152], [0.044, -0.043, -1.433], [1.141, 0.997, -1.012], [1.533, 1.622, -2.158], [0.807, 1.944, -0.073], [2.541, -0.002, -0.35], [-2.005, -2.549, 1.897], [-0.788, -1.694, 2.842], [-2.349, -0.936, 2.52], [-0.744, 0.646, -1.88], [0.373, -0.716, -2.031], [2.209, 2.265, -1.926], [0.464, 1.482, 0.702]],
 "relaxed_positions": [[-1.573, -1.571, 2.099], [-1.031, -0.992, 0.873], [-0.579, -0.544, -0.152], [-0.001, 0.048, -1.352], [1.141, 0.997, -1.012], [1.533, 1.622, -2.158], [0.807, 1.944, -0.073], [2.541, -0.002, -0.35], [-2.005, -2.549, 1.897], [-0.788, -1.694, 2.842], [-2.349, -0.936, 2.52], [-0.744, 0.646, -1.88], [0.373, -0.716, -2.031], [2.209, 2.265, -1.926], [0.464, 1.482, 0.702]],
 "forces": [[-16.0, 47.0, 17.0], [-6.0, 14.0, 0.0], [650.0, -235.0, -1337.0], [-3719.0, 6725.0, 5961.0], [74.0, -861.0, -712.0], [77.0, 123.0, 29.0], [-295.0, -434.0, -271.0], [148.0, 22.0, 89.0], [9.0, 19.0, -13.0], [2.0, 0.0, 11.0], [-7.0, 1.0, 11.0], [920.0, -1098.0, 14.0], [2167.0, -4338.0, -3797.0], [5.0, 35.0, -20.0], [-8.0, -19.0, 18.0]],
 "work": [[0.0], [0.0], [0.0], [631.0], [0.0], [0.0], [0.0], [0.0], [0.0], [0.0], [0.0], [0.0], [0.0], [0.0], [0.0]]}

Sum of the work: 631 meV. Energy above the relaxed shape: 574 meV

CS(=O)(=O)C(=O)Cc1ccco1

{"atoms": ["C", "S", "O", "O", "C", "O", "C", "C", "C", "C", "C", "O", "H", "H", "H", "H", "H", "H", "H", "H"],
 "positions": [[1.325, -1.28, -3.232], [0.555, 0.145, -2.401], [1.731, 1.186, -2.418], [-0.588, 0.635, -3.125], [0.302, -0.224, -0.861], [0.389, -1.273, -0.499], [-0.292, 0.91, 0.075], [-0.571, 0.697, 1.552], [-1.766, 0.286, 2.024], [-1.261, 0.03, 3.491], [-0.002, 0.074, 3.381], [0.454, 0.305, 2.312], [0.52, -2.048, -3.16], [2.116, -1.514, -2.491], [1.605, -0.888, -4.051], [-1.194, 1.259, -0.509], [0.493, 1.677, -0.141], [-2.779, 0.281, 1.749], [-1.89, -0.371, 4.234], [0.832, -0.082, 4.221]],
 "relaxed_positions": [[1.318, -1.231, -3.177], [0.679, 0.264, -2.501], [1.729, 1.237, -2.422], [-0.56, 0.589, -3.148], [0.259, -0.217, -0.78], [0.431, -1.346, -0.423], [-0.3, 0.933, 0.027], [-0.587, 0.564, 1.43], [-1.73, 0.29, 2.105], [-1.335, -0.035, 3.443], [0.014, 0.068, 3.469], [0.492, 0.433, 2.25], [0.543, -1.991, -3.16], [2.187, -1.538, -2.604], [1.595, -0.981, -4.199], [-1.207, 1.269, -0.477], [0.418, 1.754, -0.039], [-2.726, 0.314, 1.7], [-1.971, -0.304, 4.267], [0.751, -0.074, 4.237]],
 "forces": [[-3449.0, -2654.0, 8739.0], [6343.0, 6493.0, -8786.0], [-3497.0, -3387.0, 967.0], [-627.0, -900.0, 840.0], [-4014.0, 7608.0, 4982.0], [1604.0, -10419.0, 3039.0], [1097.0, 1760.0, -2053.0], [-1388.0, -1677.0, -6259.0], [2597.0, 497.0, 5086.0], [-7131.0, -764.0, -2348.0], [4239.0, -3267.0, 12650.0], [4678.0, 3856.0, -9021.0], [949.0, 256.0, -860.0], [-186.0, -142.0, -957.0], [1931.0, 2329.0, -6086.0], [737.0, -214.0, 983.0], [-743.0, 93.0, 616.0], [-714.0, 306.0, -729.0], [-236.0, 61.0, 931.0], [-2190.0, 162.0, -1733.0]],
 "work": [[187.0], [1219.0], [-85.0], [2.0], [315.0], [529.0], [65.0], [504.0], [254.0], [345.0], [600.0], [615.0], [18.0], [49.0], [332.0], [10.0], [63.0], [4.0], [27.0], [75.0]]}

Sum of the work: 5131 meV. Energy above the relaxed shape: 4997 meV